Calculated bond dissociation enthalpy by substituent (isolated molecules, 298.15 K, machine-learned potential, ±2 kJ/mol)

| substituent | molecule | product | bond dissociation enthalpy (kJ/mol) |
| --- | --- | --- | --- |
| acetoxy | CC#CN(OC(C)=O)C(=O)O | CC#CN([C]=O)OC(C)=O + [OH] | 450 |
| 2-furyl | CC#CN(C(=O)O)c1ccco1 | CC#CN([C]=O)c1ccco1 + [OH] | 456 |
| H | CC#CNC(=O)O | CC#CN[C]=O + [OH] | 460 |
| cyanomethyl | CC#CN(CC#N)C(=O)O | CC#CN([C]=O)CC#N + [OH] | 461 |
| acetyl | CC#CN(C(C)=O)C(=O)O | CC#CN([C]=O)C(C)=O + [OH] | 467 |

| substituent | molecule | product | bond dissociation enthalpy (kJ/mol) |
| --- | --- | --- | --- |
| vinyl | C=CCC(=O)N(C)CCN | C=C[CH]C(=O)N(C)CCN + [H] | 344 |
| hydroxy | CN(CCN)C(=O)CO | CN(CCN)C(=O)[CH]O + [H] | 357 |
| methoxy | COCC(=O)N(C)CCN | CO[CH]C(=O)N(C)CCN + [H] | 376 |
| methyl | CCC(=O)N(C)CCN | C[CH]C(=O)N(C)CCN + [H] | 395 |
| carbamoyl | CN(CCN)C(=O)CC(N)=O | CN(CCN)C(=O)[CH]C(N)=O + [H] | 395 |

| substituent | molecule | product | bond dissociation enthalpy (kJ/mol) |
| --- | --- | --- | --- |
| fluoro | C=CC(O)C(=O)OCF | C=C[CH]C(=O)OCF + [OH] | 319 |
| mercapto | C=CC(O)C(=O)OCS | C=C[CH]C(=O)OCS + [OH] | 321 |
| acetamido | C=CC(O)C(=O)OCNC(C)=O | C=C[CH]C(=O)OCNC(C)=O + [OH] | 323 |
| phenyl | C=CC(O)C(=O)OCc1ccccc1 | C=C[CH]C(=O)OCc1ccccc1 + [OH] | 324 |
| methyl | C=CC(O)C(=O)OCC | C=C[CH]C(=O)OCC + [OH] | 330 |